## Calculated bonds broken and formed (gas phase, 298.15 K, bond dissociation enthalpies in kJ/mol, machine-learned potential, ±2 kJ/mol)

CSCC(=O)N(C)CCl + CCl → C + CSC(Cl)C(=O)N(C)CCl
Broken: H-C in CSCC(=O)N(C)CCl 367, C-Cl in CCl 350
Formed: H-C in C 438, C-Cl in CSC(Cl)C(=O)N(C)CCl 280
ΔH = 717 - 718 = -1 kJ/mol

FC(F)(F)C1CCCC1Cl + OO → OC1CC(Cl)C(C(F)(F)F)C1 + O
Broken: C-H in FC(F)(F)C1CCCC1Cl 410, O-O in OO 210
Formed: C-O in OC1CC(Cl)C(C(F)(F)F)C1 390, H-O in O 496
ΔH = 620 - 886 = -266 kJ/mol

COC(=O)c1cccc(C(=O)NCC#N)c1 + OO → N#CCNC(=O)c1cccc(C(=O)O)c1 + COO
Broken: C-O in COC(=O)c1cccc(C(=O)NCC#N)c1 425, O-O in OO 210
Formed: C-O in N#CCNC(=O)c1cccc(C(=O)O)c1 461, O-O in COO 184
ΔH = 635 - 645 = -10 kJ/mol

C=NCCl + C → C=NCC + Cl
Broken: C-Cl in C=NCCl 295, C-H in C 438
Formed: C-C in C=NCC 326, Cl-H in Cl 431
ΔH = 733 - 757 = -24 kJ/mol